**Electron affinities of radicals, computed (gas phase, 298.15 K, ±2 kJ/mol)**

radical: anion | electron affinity (kJ/mol)
CN(C)C(C[NH])CCN: CN(C)C(C[NH-])CCN | 92
CN(C)C(CN)CC[NH]: CN(C)C(CN)CC[NH-] | 96
CN(C)C(C[NH])Cc1ccc(Cl)cc1: CN(C)C(C[NH-])Cc1ccc(Cl)cc1 | 119